Computed conformers (isolated molecules, atoms numbered as in the SMILES, hydrogens last, from a machine-learned potential, ±0.004 eV)

**C#C[C@@H]1C[C@@H](CO)[C@@H](C(C)(C)N)S1**

conformer	shape	ΔE (eV)
1	C4-C5-C6-O7 -168°; C5-C6-O7-H21 -75°; C5-C8-C9-C10 -175°; C8-C9-N12-H29 56°; hydrogen bond O7-H···N12 1.87 Å	0.000
2	C4-C5-C6-O7 52°; C5-C6-O7-H21 34°; C5-C8-C9-C10 173°; C8-C9-N12-H29 178°; hydrogen bond O7-H···N12 1.88 Å	0.098
3	C4-C5-C6-O7 -176°; C5-C6-O7-H21 -75°; C5-C8-C9-C10 51°; C8-C9-N12-H29 -79°; hydrogen bond O7-H···N12 1.91 Å	0.139
4	C4-C5-C6-O7 -159°; C5-C6-O7-H21 -30°; C5-C8-C9-C10 73°; C8-C9-N12-H29 -59°; hydrogen bond O7-H···N12 1.92 Å	0.161
5	C4-C5-C6-O7 -53°; C5-C6-O7-H21 -177°; C5-C8-C9-C10 -53°; C8-C9-N12-H29 -69°	0.265

**C#C[C@@H]1C[C@@H](CO)[C@H](C(C)(C)N)S1**

conformer	shape	ΔE (eV)
1	C4-C5-C6-O7 79°; C5-C6-O7-H21 72°; C5-C8-C9-C10 -176°; C8-C9-N12-H29 143°; hydrogen bond O7-H···N12 2.11 Å	0.000
2	C4-C5-C6-O7 -175°; C5-C6-O7-H21 -175°; C5-C8-C9-C10 179°; C8-C9-N12-H29 -66°	0.023
3	C4-C5-C6-O7 -172°; C5-C6-O7-H21 -25°; C5-C8-C9-C10 175°; C8-C9-N12-H29 -94°; hydrogen bond O7-H···N12 2.03 Å	0.028
4	C4-C5-C6-O7 61°; C5-C6-O7-H21 177°; C5-C8-C9-C10 -176°; C8-C9-N12-H29 -63°	0.039
5	C4-C5-C6-O7 58°; C5-C6-O7-H21 52°; C5-C8-C9-C10 -55°; C8-C9-N12-H29 -173°	0.056

**C#C[C@@H]1C[C@H](CO)[C@H](C(C)(C)N)S1**

conformer	shape	ΔE (eV)
1	C4-C5-C6-O7 166°; C5-C6-O7-H21 77°; C5-C8-C9-C10 176°; C8-C9-N12-H29 -171°; hydrogen bond O7-H···N12 1.88 Å	0.000
2	C4-C5-C6-O7 -52°; C5-C6-O7-H21 -33°; C5-C8-C9-C10 -172°; C8-C9-N12-H29 -177°; hydrogen bond O7-H···N12 1.89 Å	0.078
3	C4-C5-C6-O7 -56°; C5-C6-O7-H21 -75°; C5-C8-C9-C10 -58°; C8-C9-N12-H29 174°; hydrogen bond O7-H···N12 1.88 Å	0.085
4	C4-C5-C6-O7 177°; C5-C6-O7-H21 75°; C5-C8-C9-C10 -173°; C8-C9-N12-H29 83°; hydrogen bond O7-H···N12 1.92 Å	0.100
5	C4-C5-C6-O7 58°; C5-C6-O7-H21 -175°; C5-C8-C9-C10 173°; C8-C9-N12-H29 -174°	0.201

**Cc1ccc(-c2ccnc(CN)n2)cc1**

conformer	shape	ΔE (eV)
1	C4-C5-C6-C7 -160°; N9-C10-C11-N12 33°; C10-C11-N12-H25 -49°	0.000
2	C4-C5-C6-C7 158°; N9-C10-C11-N12 -162°; C10-C11-N12-H25 -49°	0.002
3	C4-C5-C6-C7 17°; N9-C10-C11-N12 60°; C10-C11-N12-H25 61°	0.009
4	C4-C5-C6-C7 -157°; N9-C10-C11-N12 154°; C10-C11-N12-H25 167°	0.028
5	C4-C5-C6-C7 162°; N9-C10-C11-N12 32°; C10-C11-N12-H25 -165°	0.032

**OCc1ccncc1S**

conformer	shape	ΔE (eV)
1	H10-O1-C2-C3 -57°; O1-C2-C3-C4 116°; C7-C8-S9-H16 -149°	0.000
2	H10-O1-C2-C3 -64°; O1-C2-C3-C4 -105°; C7-C8-S9-H16 20°	0.048
3	H10-O1-C2-C3 179°; O1-C2-C3-C4 112°; C7-C8-S9-H16 -143°	0.048

**C=CCC(=O)N[C@@H]1NCC[C@@](F)(OC(F)(F)F)[C@@H]1C(C)(C)C**

conformer	shape	ΔE (eV)
1	C1-C2-C3-C4 -8°; C2-C3-C4-O5 88°; C3-C4-N6-C7 174°; C4-N6-C7-N8 -70°; C10-C11-O13-C14 -42°; N6 on C7 axial; F12 on C11 axial; O13 on C11 equatorial; C19 on C18 equatorial	0.000
2	C1-C2-C3-C4 107°; C2-C3-C4-O5 151°; C3-C4-N6-C7 -179°; C4-N6-C7-N8 -69°; C10-C11-O13-C14 37°; N6 on C7 axial; F12 on C11 axial; O13 on C11 equatorial; C19 on C18 equatorial	0.003
3	C1-C2-C3-C4 122°; C2-C3-C4-O5 68°; C3-C4-N6-C7 173°; C4-N6-C7-N8 -68°; C10-C11-O13-C14 -79°; N6 on C7 axial; F12 on C11 axial; O13 on C11 equatorial; C19 on C18 equatorial	0.011
4	C1-C2-C3-C4 125°; C2-C3-C4-O5 58°; C3-C4-N6-C7 176°; C4-N6-C7-N8 -69°; C10-C11-O13-C14 -80°; N6 on C7 axial; F12 on C11 axial; O13 on C11 equatorial; C19 on C18 equatorial	0.014
5	C1-C2-C3-C4 -10°; C2-C3-C4-O5 87°; C3-C4-N6-C7 174°; C4-N6-C7-N8 -70°; C10-C11-O13-C14 -80°; N6 on C7 axial; F12 on C11 axial; O13 on C11 equatorial; C19 on C18 equatorial	0.049